Computed bond strengths of FC1CCCC1F (isolated molecules, 298.15 K, machine-learned potential, ±1.8 kJ/mol):

bond	radicals formed	bond dissociation enthalpy (kJ/mol)
C-H	FC1C[CH]CC1F + hydrogen atom, [H]	408
C-H	FC1[CH]CCC1F + hydrogen atom, [H]	409
C-H	F[C]1CCCC1F + hydrogen atom, [H]	413
C-F	fluorine atom, [F] + FC1[CH]CCC1	467